Interaction energies (computed, gas phase, molecules kept rigid in the shapes that they have in contact, zero with the same shapes far apart, ±0.4 kJ/mol)

C[NH3+] (methylammonium) and C=O (formaldehyde), H···O:

distance (Å)  energy (kJ/mol)
1.33          -41.2
1.53          -73.2
1.73          -79.9
1.93          -76.2
2.13          -68.8
2.43          -57.1
2.73          -47.1
3.23          -35.1
3.73          -27.3
4.73          -18.0
5.73          -12.6
7.73          -7.3

CC(=O)[O-] (acetate) and CC=O (acetaldehyde), O···C:

distance (Å)  energy (kJ/mol)
2.77          -48.7
2.97          -61.7
3.17          -64.8
3.37          -63.0
3.57          -58.8
3.87          -51.3
4.17          -44.1
4.67          -34.4
5.17          -27.4
6.17          -18.4
7.17          -13.0
9.17          -7.8

O/C=C/CF and Clc1ccccc1 (chlorobenzene), C···Cl:

distance (Å)  energy (kJ/mol)
3.54          -12.0
3.74          -19.1
3.94          -20.7
4.14          -19.7
4.34          -17.6
4.64          -13.9
4.94          -10.6
5.44          -6.6
5.94          -4.2
6.94          -1.7
7.94          -0.8
9.94          -0.2

C=CC[C@@H]1CO1 and CC=O (acetaldehyde), O···C:

distance (Å)  energy (kJ/mol)
2.51          -10.8
2.71          -19.8
2.91          -21.8
3.11          -20.6
3.31          -18.3
3.61          -14.5
3.91          -11.2
4.41          -7.3
4.91          -4.9
5.91          -2.4
6.91          -1.4
8.91          -0.6

N=C(S)CCN and Cc1ccccc1 (toluene), H···C:

distance (Å)  energy (kJ/mol)
2.19          -14.0
2.39          -22.7
2.59          -24.6
2.79          -23.5
2.99          -21.0
3.29          -16.7
3.59          -13.0
4.09          -8.4
4.59          -5.5
5.59          -2.5
6.59          -1.3
8.59          -0.5

C=CC(=C)CF and ClC(Cl)Cl (chloroform), C···Cl:

distance (Å)  energy (kJ/mol)
3.25          -7.9
3.45          -17.0
3.65          -19.0
3.85          -17.9
4.05          -15.7
4.35          -12.1
4.65          -9.1
5.15          -5.6
5.65          -3.5
6.65          -1.6
7.65          -0.8
9.65          -0.3